## Tautomers (calculated, isolated molecules, 298.15 K, from a machine-learned potential, ±0.4 kcal/mol)

tautomer A	tautomer B	ΔH (A to B) (kcal/mol)	ΔG (A to B) (kcal/mol)	B at equilibrium (%)
O=CCNC(=O)CF	OC=CNC(O)=CF	33.4	33.9	<1
O=CCNC(=O)CF	O=CCNC(O)=CF	28.0	28.3	<1
O=CCNC(=O)CF	O=C(CF)NC=CO	3.9	5.0	<1
O=CCNC(=O)CF	O=CCN=C(O)CF	16.3	16.5	<1
O=Cc1ccc(O)nc1	O=CC1C=CC(=O)N=C1	30.4	29.3	<1
O=Cc1ccc(O)nc1	O=Cc1ccc(=O)[nH]c1	-0.4	-0.5	69
O=Cc1ccc(O)nc1	O=C1C=CC(=CO)C=N1	24.2	23.7	<1